Computed positions (Å), molecules relaxed and distorted. Atoms in the order of the SMILES, hydrogens last

FC(F)(F)c1cccnc1-c1ccc(Cl)cc1:

1.349 eV higher:
atom	x (Å)	y (Å)	z (Å)
F1	0.793	-1.913	-1.282
C2	-0.186	-1.053	-2.208
F3	0.741	-0.377	-2.794
F4	-0.598	-2.049	-2.911
C5	-1.061	-0.444	-1.261
C6	-2.350	-0.384	-1.782
C7	-3.346	0.245	-1.055
C8	-3.014	0.763	0.188
N9	-1.784	0.727	0.694
C10	-0.801	0.161	-0.019
C11	0.534	0.226	0.626
C12	1.661	0.691	-0.047
C13	2.886	0.785	0.603
C14	2.976	0.402	1.934
Cl15	4.501	0.505	2.745
C16	1.863	-0.054	2.628
C17	0.644	-0.129	1.971
H18	-2.566	-0.844	-2.734
H19	-4.356	0.311	-1.431
H20	-3.767	1.232	0.809
H21	1.591	0.998	-1.080
H22	3.760	1.152	0.087
H23	1.955	-0.342	3.664
H24	-0.237	-0.464	2.501

Relaxed:
atom	x (Å)	y (Å)	z (Å)
F1	0.793	-1.913	-1.282
C2	-0.023	-1.196	-2.054
F3	0.741	-0.377	-2.794
F4	-0.598	-2.049	-2.911
C5	-1.061	-0.444	-1.261
C6	-2.350	-0.384	-1.782
C7	-3.346	0.245	-1.055
C8	-3.014	0.763	0.188
N9	-1.784	0.727	0.694
C10	-0.801	0.161	-0.019
C11	0.534	0.226	0.626
C12	1.661	0.691	-0.047
C13	2.886	0.785	0.603
C14	2.976	0.402	1.934
Cl15	4.501	0.505	2.745
C16	1.863	-0.054	2.628
C17	0.644	-0.129	1.971
H18	-2.566	-0.844	-2.734
H19	-4.356	0.311	-1.431
H20	-3.767	1.232	0.809
H21	1.591	0.998	-1.080
H22	3.760	1.152	0.087
H23	1.955	-0.342	3.664
H24	-0.237	-0.464	2.501

C[C@H]1NC(=O)[C@@H]1CN:

Relaxed:
atom	x (Å)	y (Å)	z (Å)
C1	0.553	1.340	1.837
C2	0.515	0.708	0.467
N3	1.686	-0.124	0.135
C4	0.956	-1.236	-0.176
O5	1.240	-2.290	-0.687
C6	-0.347	-0.567	0.291
C7	-1.447	-0.553	-0.752
N8	-0.906	-0.142	-2.046
H9	0.729	0.583	2.600
H10	-0.394	1.836	2.049
H11	1.345	2.086	1.906
H12	0.302	1.434	-0.318
H13	2.604	0.135	-0.188
H14	-0.707	-0.968	1.239
H15	-1.914	-1.543	-0.771
H16	-2.213	0.164	-0.456
H17	-0.345	-0.891	-2.433
H18	-1.656	0.028	-2.701

0.289 eV higher:
atom	x (Å)	y (Å)	z (Å)
C1	0.563	1.327	1.808
C2	0.527	0.689	0.475
N3	1.690	-0.141	0.138
C4	0.939	-1.251	-0.184
O5	1.228	-2.312	-0.668
C6	-0.371	-0.568	0.275
C7	-1.454	-0.584	-0.767
N8	-0.899	-0.125	-2.048
H9	0.738	0.583	2.587
H10	-0.421	1.818	2.011
H11	1.346	2.108	1.944
H12	0.299	1.497	-0.336
H13	2.614	0.171	-0.159
H14	-0.738	-0.980	1.262
H15	-1.925	-1.550	-0.781
H16	-2.186	0.201	-0.432
H17	-0.322	-0.930	-2.418
H18	-1.660	0.045	-2.707

CS[C@H]1C[C@@H]1/C=C/Cl:

8.423 eV higher:
atom	x (Å)	y (Å)	z (Å)
C1	2.913	-0.170	0.246
S2	1.857	1.076	1.197
C3	0.238	0.076	1.128
C4	-0.821	1.122	0.982
C5	-0.478	0.538	-0.637
C6	-1.058	-0.551	-0.880
C7	-2.495	-0.914	-1.014
Cl8	-3.267	-2.121	-1.837
H9	2.873	-1.358	0.721
H10	3.956	0.083	0.409
H11	2.701	-0.112	-0.755
H12	-0.056	-0.710	1.226
H13	-1.712	0.810	1.100
H14	-0.865	2.129	0.923
H15	0.152	1.195	-1.175
H16	-0.581	-1.328	-1.920
H17	-3.044	-0.146	-0.301

Relaxed:
atom	x (Å)	y (Å)	z (Å)
C1	2.863	-0.153	0.296
S2	1.828	0.934	1.292
C3	0.248	0.229	0.925
C4	-0.929	1.158	0.836
C5	-0.412	0.507	-0.411
C6	-1.143	-0.583	-1.090
C7	-2.437	-0.830	-0.913
Cl8	-3.247	-2.140	-1.694
H9	2.794	-1.181	0.644
H10	3.889	0.190	0.403
H11	2.575	-0.095	-0.752
H12	0.054	-0.748	1.350
H13	-1.859	0.810	1.261
H14	-0.736	2.213	0.956
H15	0.169	1.148	-1.063
H16	-0.578	-1.217	-1.764
H17	-3.083	-0.242	-0.280

Nc1ccc(CC(=C=O)B(O)O)cc1:

Relaxed:
atom	x (Å)	y (Å)	z (Å)
N1	2.966	-2.699	-0.418
C2	2.111	-1.598	-0.357
C3	1.708	-1.081	0.879
C4	0.903	0.044	0.944
C5	0.481	0.701	-0.213
C6	-0.405	1.921	-0.136
C7	-1.708	1.652	0.607
C8	-2.083	2.471	1.571
O9	-2.414	3.181	2.425
B10	-2.661	0.473	0.303
O11	-2.340	-0.530	-0.566
O12	-3.877	0.435	0.925
C13	0.890	0.184	-1.440
C14	1.690	-0.952	-1.518
H15	2.913	-3.311	0.378
H16	2.919	-3.214	-1.281
H17	2.030	-1.569	1.790
H18	0.587	0.417	1.910
H19	0.134	2.735	0.350
H20	-0.624	2.258	-1.151
H21	-1.426	-0.499	-0.864
H22	-4.364	-0.358	0.696
H23	0.577	0.673	-2.354
H24	1.994	-1.333	-2.483

0.609 eV higher:
atom	x (Å)	y (Å)	z (Å)
N1	2.979	-2.673	-0.407
C2	2.095	-1.573	-0.318
C3	1.707	-1.034	0.860
C4	0.892	0.058	0.892
C5	0.491	0.704	-0.222
C6	-0.397	1.932	-0.146
C7	-1.694	1.648	0.594
C8	-2.097	2.460	1.577
O9	-2.392	3.199	2.415
B10	-2.651	0.436	0.283
O11	-2.385	-0.502	-0.569
O12	-3.852	0.464	0.935
C13	0.893	0.196	-1.421
C14	1.692	-0.967	-1.515
H15	2.911	-3.334	0.392
H16	2.945	-3.214	-1.285
H17	2.047	-1.570	1.780
H18	0.621	0.441	1.921
H19	0.136	2.770	0.351
H20	-0.597	2.237	-1.161
H21	-1.419	-0.510	-0.846
H22	-4.391	-0.357	0.716
H23	0.591	0.630	-2.344
H24	1.992	-1.333	-2.535

CC#CCC(=O)Cc1ccncc1:

Relaxed:
atom	x (Å)	y (Å)	z (Å)
C1	0.196	-3.215	2.462
C2	-0.561	-2.266	1.650
C3	-1.192	-1.491	0.977
C4	-1.949	-0.523	0.185
C5	-1.704	0.924	0.605
O6	-2.625	1.696	0.722
C7	-0.263	1.356	0.805
C8	0.490	1.285	-0.498
C9	0.322	2.272	-1.467
C10	1.005	2.161	-2.670
N11	1.826	1.150	-2.969
C12	1.978	0.207	-2.037
C13	1.339	0.227	-0.802
H14	-0.205	-3.265	3.472
H15	0.152	-4.212	2.027
H16	1.242	-2.921	2.526
H17	-1.659	-0.606	-0.866
H18	-3.018	-0.705	0.252
H19	0.204	0.698	1.538
H20	-0.281	2.374	1.187
H21	-0.331	3.116	-1.286
H22	0.890	2.920	-3.433
H23	2.646	-0.606	-2.289
H24	1.499	-0.574	-0.093

1.920 eV higher:
atom	x (Å)	y (Å)	z (Å)
C1	0.196	-3.215	2.462
C2	-0.561	-2.266	1.650
C3	-1.192	-1.491	0.977
C4	-1.949	-0.523	0.185
C5	-1.704	0.924	0.605
O6	-2.625	1.696	0.722
C7	-0.263	1.356	0.805
C8	0.320	1.497	-0.437
C9	0.322	2.272	-1.467
C10	1.005	2.161	-2.670
N11	1.826	1.150	-2.969
C12	1.978	0.207	-2.037
C13	1.339	0.227	-0.802
H14	-0.205	-3.265	3.472
H15	0.152	-4.212	2.027
H16	1.242	-2.921	2.526
H17	-1.659	-0.606	-0.866
H18	-3.018	-0.705	0.252
H19	0.204	0.698	1.538
H20	-0.281	2.374	1.187
H21	-0.331	3.116	-1.286
H22	0.890	2.920	-3.433
H23	2.646	-0.606	-2.289
H24	1.499	-0.574	-0.093

OC[C@H](Cc1ccc(F)cc1)C(F)F:

Relaxed:
atom	x (Å)	y (Å)	z (Å)
O1	-0.375	-2.519	-0.690
C2	-0.152	-1.908	0.579
C3	1.129	-1.100	0.483
C4	1.070	-0.039	-0.625
C5	-0.051	0.942	-0.416
C6	0.083	1.984	0.502
C7	-0.953	2.880	0.733
C8	-2.132	2.718	0.028
F9	-3.141	3.580	0.242
C10	-2.306	1.701	-0.892
C11	-1.255	0.814	-1.107
C12	2.309	-2.017	0.260
F13	2.406	-2.913	1.281
F14	3.465	-1.298	0.265
H15	-1.127	-3.107	-0.613
H16	-0.053	-2.662	1.360
H17	-0.979	-1.242	0.835
H18	1.291	-0.611	1.448
H19	0.945	-0.539	-1.586
H20	2.022	0.490	-0.650
H21	1.014	2.102	1.041
H22	-0.857	3.694	1.436
H23	-3.241	1.613	-1.424
H24	-1.374	0.007	-1.816
H25	2.259	-2.575	-0.673

1.758 eV higher:
atom	x (Å)	y (Å)	z (Å)
O1	-0.319	-2.587	-0.670
C2	-0.134	-1.916	0.591
C3	1.122	-1.115	0.395
C4	1.134	-0.047	-0.656
C5	-0.024	0.915	-0.359
C6	0.048	1.989	0.514
C7	-0.898	2.869	0.849
C8	-2.143	2.695	0.024
F9	-3.160	3.624	0.306
C10	-2.340	1.682	-0.898
C11	-1.259	0.866	-1.187
C12	2.315	-2.100	0.315
F13	2.390	-2.911	1.327
F14	3.479	-1.276	0.290
H15	-1.119	-3.101	-0.648
H16	-0.059	-2.703	1.387
H17	-0.973	-1.215	0.916
H18	1.317	-0.600	1.464
H19	0.866	-0.522	-1.599
H20	1.979	0.497	-0.671
H21	1.039	2.135	1.009
H22	-0.912	3.767	1.472
H23	-3.285	1.619	-1.428
H24	-1.411	-0.024	-1.875
H25	2.277	-2.597	-0.733

CC(=O)[C@H](O)C(=O)CCC(=O)O:

0.400 eV higher:
atom	x (Å)	y (Å)	z (Å)
C1	-1.170	-2.434	0.381
C2	-1.099	-1.402	-0.709
O3	-2.052	-0.835	-1.093
C4	0.265	-1.185	-1.367
O5	1.115	-2.295	-1.237
C6	0.922	0.032	-0.741
O7	1.997	-0.046	-0.208
C8	0.252	1.396	-0.920
C9	0.513	2.264	0.298
C10	-0.002	1.638	1.551
O11	-0.516	0.574	1.604
O12	0.055	2.460	2.602
H13	-0.431	-2.174	1.168
H14	-2.113	-2.468	0.788
H15	-0.859	-3.377	-0.016
H16	0.082	-0.945	-2.371
H17	1.930	-1.982	-0.712
H18	0.638	1.866	-1.826
H19	-0.851	1.223	-1.015
H20	0.058	3.275	0.173
H21	1.581	2.430	0.436
H22	-0.285	1.988	3.411

Relaxed:
atom	x (Å)	y (Å)	z (Å)
C1	-1.152	-2.430	0.383
C2	-1.091	-1.427	-0.725
O3	-2.049	-0.810	-1.132
C4	0.285	-1.185	-1.369
O5	1.137	-2.279	-1.226
C6	0.927	0.057	-0.762
O7	2.001	-0.060	-0.211
C8	0.230	1.384	-0.908
C9	0.501	2.277	0.288
C10	-0.032	1.652	1.547
O11	-0.500	0.544	1.623
O12	0.075	2.472	2.605
H13	-0.426	-2.163	1.151
H14	-2.154	-2.442	0.798
H15	-0.876	-3.413	0.005
H16	0.088	-0.974	-2.425
H17	1.905	-1.949	-0.737
H18	0.622	1.846	-1.817
H19	-0.835	1.223	-1.058
H20	0.047	3.259	0.167
H21	1.570	2.432	0.429
H22	-0.273	1.989	3.365